Computed geometry and vibrations (isolated molecules, Å, at the energy minimum)

**OC[C@H]1CC[C@@H](Cc2cncc(F)c2Cl)C1, C12H15ClFNO**

Frequencies (harmonic, cm-1): 24, 37, 50, 55, 118, 126, 170, 220, 230, 244, 257, 263, 295, 302, 357, 412, 437, 495, 514, 546, 568, 575, 605, 649, 658, 748, 782, 790, 848, 871, 905, 907, 947, 954, 959, 986, 1002, 1024, 1045, 1068, 1099, 1114, 1132, 1144, 1162, 1176, 1194, 1233, 1241, 1250, 1270, 1276, 1291, 1306, 1312, 1317, 1339, 1343, 1354, 1371, 1390, 1400, 1449, 1454, 1486, 1488, 1493, 1501, 1509, 1524, 1609, 1628, 2999, 3019, 3037, 3037, 3041, 3043, 3045, 3059, 3087, 3094, 3100, 3108, 3169, 3191, 3862
Zero-point energy: 669 kJ/mol
Entropy at 298.15 K (vibrations below 60 cm^-1 counted as 60): 517.1 J/(mol K)
Rotational constants (GHz): 0.894, 0.248, 0.215

31
OC[C@H]1CC[C@@H](Cc2cncc(F)c2Cl)C1
C -2.610 0.998 -0.246
C 0.347 -0.437 0.797
C 2.488 -1.398 0.050
Cl 0.152 3.143 -2.161
C -0.588 0.182 -1.512
H 2.166 -0.469 1.992
C 1.628 -1.130 1.310
H 0.683 -2.161 2.942
O 0.664 -3.308 1.210
H 0.938 -2.048 -1.303
H 2.075 -0.919 -2.057
C -1.474 1.282 -1.006
H -0.286 0.396 -2.538
C 1.322 -2.395 2.085
H 2.909 -2.402 0.052
H 0.046 0.401 1.426
N -3.432 1.907 0.278
C 1.550 -1.159 -1.132
C -3.148 3.190 0.056
H 1.236 0.902 -0.637
C -2.051 3.581 -0.689
H -1.160 -0.749 -1.525
H -3.806 3.940 0.474
H -2.862 -0.038 -0.055
H 0.481 -4.113 1.695
H 3.316 -0.689 0.010
H -0.472 -1.160 0.789
C -1.199 2.630 -1.230
C 0.652 -0.024 -0.645
F -1.818 4.879 -0.887
H 2.253 -2.833 2.458

**C#CC[C@H]1CCN1, C6H9N**

Frequencies (harmonic, cm-1): 73, 118, 173, 305, 344, 424, 481, 644, 648, 658, 777, 831, 900, 947, 957, 979, 1024, 1037, 1113, 1127, 1158, 1213, 1232, 1264, 1272, 1308, 1357, 1383, 1403, 1479, 1493, 1531, 2174, 3009, 3024, 3047, 3083, 3094, 3102, 3156, 3464, 3530
Zero-point energy: 361 kJ/mol
Entropy at 298.15 K (vibrations below 60 cm^-1 counted as 60): 349.0 J/(mol K)
Rotational constants (GHz): 7.528, 1.514, 1.339

16
C#CC[C@H]1CCN1
C 2.271 2.199 0.827
H -0.211 0.339 -1.723
H 1.694 -0.940 1.216
H -2.712 -0.636 -0.238
C -1.797 -0.859 -0.793
H 2.624 3.187 0.986
C -0.164 -0.264 0.374
H -0.563 0.155 1.304
C 1.354 -0.271 0.423
H -2.052 -1.353 -1.728
H 1.730 -0.671 -0.519
H -1.129 -2.102 0.792
C -0.859 0.360 -0.849
N -0.772 -1.563 0.014
C 1.884 1.072 0.647
H -1.296 1.346 -0.733

**CC(=O)NCC(=O)F, C4H6FNO2**

Frequencies (harmonic, cm-1): 28, 42, 79, 130, 175, 268, 345, 412, 502, 544, 620, 632, 660, 888, 996, 1016, 1022, 1062, 1164, 1189, 1250, 1271, 1395, 1416, 1480, 1489, 1498, 1554, 1749, 1894, 3055, 3061, 3086, 3143, 3156, 3648
Zero-point energy: 275 kJ/mol
Entropy at 298.15 K (vibrations below 60 cm^-1 counted as 60): 393.0 J/(mol K)
Rotational constants (GHz): 5.339, 0.985, 0.840

14
CC(=O)NCC(=O)F
H -1.496 0.513 2.043
H 0.449 -0.175 1.087
C 2.233 -0.991 -0.402
H 1.217 0.442 -1.579
C 0.967 -0.407 -0.940
H 0.488 -1.144 -1.587
C -1.940 0.847 1.108
C -1.122 0.473 -0.100
H -2.932 0.416 1.000
O 2.542 -1.141 0.730
H -2.046 1.929 1.131
O -1.524 0.617 -1.241
N 0.117 -0.026 0.151
F 3.048 -1.355 -1.401

**CP(C)NC(=O)NF, C3H8FN2OP**

Frequencies (harmonic, cm-1): 58, 105, 161, 178, 192, 206, 216, 276, 296, 336, 507, 564, 577, 685, 700, 726, 814, 836, 844, 884, 932, 979, 1026, 1041, 1279, 1315, 1329, 1406, 1458, 1469, 1476, 1489, 1505, 1777, 3039, 3039, 3124, 3126, 3147, 3148, 3534, 3624
Zero-point energy: 320 kJ/mol
Entropy at 298.15 K (vibrations below 60 cm^-1 counted as 60): 405.2 J/(mol K)
Rotational constants (GHz): 3.059, 0.997, 0.936

16
CP(C)NC(=O)NF
H 0.208 -2.023 -0.011
H -0.778 -0.661 2.754
H -1.204 1.505 -2.822
N 0.566 0.859 -0.353
H -1.165 0.942 2.131
N -0.263 1.295 -2.507
O -1.138 -0.375 -1.280
H 1.973 -1.779 0.014
P 0.855 0.038 1.152
C -0.337 0.533 -1.307
H 1.135 1.665 -0.552
C -0.831 -0.055 1.849
H 1.143 -2.316 1.475
C 1.052 -1.688 0.587
F 0.324 2.563 -2.282
H -1.538 -0.501 1.153

**CSCC(=O)OCc1ccc(C(F)(F)F)cc1, C11H11F3O2S**

Frequencies (harmonic, cm-1): 10, 14, 26, 40, 54, 86, 103, 138, 170, 184, 210, 246, 274, 292, 342, 363, 395, 408, 417, 466, 521, 584, 600, 610, 644, 664, 706, 734, 747, 773, 812, 827, 846, 854, 868, 908, 975, 983, 991, 1009, 1031, 1040, 1046, 1090, 1131, 1153, 1176, 1205, 1208, 1240, 1252, 1282, 1307, 1338, 1351, 1360, 1366, 1405, 1451, 1458, 1473, 1485, 1498, 1561, 1633, 1671, 1786, 3046, 3084, 3086, 3138, 3145, 3147, 3154, 3191, 3194, 3208, 3218
Zero-point energy: 541 kJ/mol
Entropy at 298.15 K (vibrations below 60 cm^-1 counted as 60): 551.4 J/(mol K)
Rotational constants (GHz): 0.746, 0.237, 0.208

28
CSCC(=O)OCc1ccc(C(F)(F)F)cc1
H -1.872 -1.688 1.661
S 2.805 -0.615 1.394
C -1.297 0.960 -1.091
H -0.614 3.018 1.343
H 1.410 -0.883 -0.567
C 2.049 1.684 0.167
H -1.110 1.690 -1.865
C -0.857 1.206 0.205
C -1.066 0.245 1.196
H 3.104 -1.326 -0.893
C -1.710 -0.944 0.894
H 4.056 1.000 0.100
F -3.484 -2.449 -1.876
C 3.241 1.045 0.818
O 1.179 2.159 1.076
C -2.804 -2.488 -0.728
H -2.292 -0.418 -2.407
O 1.858 1.713 -1.022
H -0.706 0.424 2.200
C -1.951 -0.228 -1.400
H 2.068 -2.404 0.063
F -3.658 -2.866 0.231
H -0.018 3.109 -0.332
C -2.152 -1.176 -0.407
C -0.121 2.472 0.543
F -1.897 -3.471 -0.843
H 3.542 1.598 1.704
C 2.298 -1.366 -0.164

**CO[C@]1(C)CC[C@H]2CN[C@@H](Cl)[C@H]21, C9H16ClNO**

Frequencies (harmonic, cm-1): 21, 68, 144, 148, 189, 194, 215, 264, 302, 344, 366, 378, 394, 405, 507, 563, 593, 623, 646, 744, 748, 821, 853, 869, 909, 920, 971, 987, 1002, 1017, 1060, 1067, 1084, 1127, 1146, 1154, 1179, 1182, 1202, 1219, 1228, 1243, 1254, 1272, 1285, 1290, 1319, 1338, 1345, 1352, 1376, 1390, 1411, 1456, 1471, 1490, 1499, 1500, 1512, 1516, 1524, 1525, 3004, 3014, 3043, 3059, 3071, 3078, 3080, 3095, 3103, 3114, 3115, 3128, 3129, 3152, 3152, 3564
Zero-point energy: 647 kJ/mol
Entropy at 298.15 K (vibrations below 60 cm^-1 counted as 60): 445.2 J/(mol K)
Rotational constants (GHz): 1.323, 0.681, 0.568

28
CO[C@]1(C)CC[C@H]2CN[C@@H](Cl)[C@H]21
C -1.766 -0.144 -1.229
H 1.993 -0.130 2.605
C -0.201 0.938 -2.531
C -0.871 -1.379 1.573
H 2.256 1.054 -0.157
H -1.705 -0.921 2.107
H 1.326 1.302 3.399
O 0.291 0.746 1.774
H 0.516 -0.262 3.583
C 1.609 0.393 -0.731
C 1.068 0.377 2.890
H 0.286 0.075 -2.999
C -0.809 0.489 -0.215
N -1.635 0.707 -2.344
H -2.121 0.375 -3.165
H 1.967 -1.131 0.818
H 2.160 0.082 -1.619
C 1.187 -0.802 0.132
H -1.399 1.252 0.292
C -0.065 -0.311 0.861
H -2.789 -0.249 -0.889
Cl -1.349 -1.912 -1.707
H 0.386 2.187 -0.873
H -1.258 -2.106 0.865
C 0.302 1.126 -1.094
H -0.255 -1.914 2.295
H 0.917 -1.655 -0.487
H -0.040 1.813 -3.157